Conformers of NC(=O)/C=C/C=C/B(O)O, computed (isolated molecules, atoms numbered as in the SMILES, hydrogens last, ±0.4 kJ/mol):

conformer: shape | energy above the lowest (kJ/mol)
1: H11-N1-C2-O3 5°; N1-C2-C4-C5 179°; C4-C5-C6-C7 179°; C6-C7-B8-O9 178°; C7-B8-O9-H17 0° | 0.00
2: H11-N1-C2-O3 6°; N1-C2-C4-C5 179°; C4-C5-C6-C7 180°; C6-C7-B8-O9 175°; C7-B8-O9-H17 180° | 3.44
3: H11-N1-C2-O3 10°; N1-C2-C4-C5 -21°; C4-C5-C6-C7 179°; C6-C7-B8-O9 -1°; C7-B8-O9-H17 180° | 6.42